## Calculated conformers of C=C[C@@H](N/C=C\B(O)O)c1ccc([N+](=O)[O-])cc1 (gas phase, atoms numbered as in the SMILES, hydrogens last, from a machine-learned potential, ±0.4 kJ/mol)

conformer,shape,ΔE (kJ/mol)
1,C1-C2-C3-N4 9°; C2-C3-N4-C5 -164°; C3-N4-C5-C6 -155°; C5-C6-B7-O8 2°; C6-B7-O8-H26 179°; hydrogen bond N4-H···O8 2.03 Å,0.0
2,C1-C2-C3-N4 124°; C2-C3-N4-C5 -56°; C3-N4-C5-C6 -156°; C5-C6-B7-O8 179°; C6-B7-O8-H26 0°; hydrogen bond N4-H···O9 2.03 Å,1.3
3,C1-C2-C3-N4 122°; C2-C3-N4-C5 -167°; C3-N4-C5-C6 -159°; C5-C6-B7-O8 -178°; C6-B7-O8-H26 1°; hydrogen bond N4-H···O9 2.04 Å,2.2
4,C1-C2-C3-N4 120°; C2-C3-N4-C5 -177°; C3-N4-C5-C6 156°; C5-C6-B7-O8 -179°; C6-B7-O8-H26 180°; hydrogen bond N4-H···O9 2.06 Å,15.2
5,C1-C2-C3-N4 120°; C2-C3-N4-C5 65°; C3-N4-C5-C6 167°; C5-C6-B7-O8 -1°; C6-B7-O8-H26 -179°; hydrogen bond N4-H···O8 2.05 Å,23.5